# Calculated heats of reaction (gas phase, 298.15 K, ±0.03 eV)

reaction: type | reaction enthalpy (eV) | Gibbs energy of reaction (eV)
FC1CCCCC(CC(F)(F)F)C1 + methane, C → CC(F)(F)F + CC1CCCCC(F)C1: exchange of groups with methane | 0.017 | -0.058
FC1CCCCC(CC(F)(F)F)C1 + chlorine, ClCl → FC1CC(Cl)CCC(CC(F)(F)F)C1 + hydrogen chloride, Cl: chlorination of a saturated carbon | -1.334 | -1.295
COc1ncnnc1Br + chlorine, ClCl → COc1nc(Cl)nnc1Br + hydrogen chloride, Cl: chlorination of the aromatic ring | -1.220 | -1.198
COc1ncnnc1Br + chlorine, ClCl → ClCOc1ncnnc1Br + hydrogen chloride, Cl: chlorination of a saturated carbon | -1.183 | -1.156
COc1cc2ccc(N)cc2o1 + nitric acid, O[N+](=O)[O-] → COc1cc2ccc(N)c([N+](=O)[O-])c2o1 + water, O: nitration of the aromatic ring with nitric acid | -1.191 | -1.116
COc1cc2ccc(N)cc2o1 + chlorine, ClCl → COc1cc2cc(Cl)c(N)cc2o1 + hydrogen chloride, Cl: chlorination of the aromatic ring | -1.308 | -1.279
Cc1ccc(C(O)C(O)C=O)cc1 + hydrogen, [H][H] → Cc1ccc(C(O)C(O)CO)cc1: hydrogenation of the C=O bond | -0.764 | -0.394
Cc1ccc(C(O)C(O)C=O)cc1 + nitric acid, O[N+](=O)[O-] → Cc1ccc(C(O)C(O)C=O)cc1[N+](=O)[O-] + water, O: nitration of the aromatic ring with nitric acid | -1.228 | -1.125